# Bond lengths and angles (computed, gas phase, atoms numbered as in the SMILES, hydrogens last)

## CP(C)[C@H]1O[C@@H]1P(C)C

| bond | length (Å) |
| --- | --- |
| C1-P2 | 1.834 |
| P2-C3 | 1.838 |
| P2-C4 | 1.832 |
| C4-O5 | 1.441 |
| O5-C6 | 1.441 |
| C6-P7 | 1.832 |
| P7-C8 | 1.834 |
| P7-C9 | 1.838 |
| C6-C4 | 1.466 |
| C1-H10 | 1.088 |
| C1-H11 | 1.090 |
| C1-H12 | 1.090 |
| C3-H13 | 1.090 |
| C3-H14 | 1.089 |
| C3-H15 | 1.089 |
| C4-H16 | 1.088 |
| C6-H17 | 1.088 |
| C8-H18 | 1.090 |
| C8-H19 | 1.090 |
| C8-H20 | 1.088 |
| C9-H21 | 1.090 |
| C9-H22 | 1.089 |
| C9-H23 | 1.089 |

| angle | value (degrees) |
| --- | --- |
| C1-P2-C3 | 99.0 |
| C1-P2-C4 | 100.1 |
| C3-P2-C4 | 97.1 |
| P2-C4-O5 | 119.5 |
| P2-C4-C6 | 123.9 |
| O5-C4-C6 | 59.4 |
| C4-O5-C6 | 61.2 |
| O5-C6-P7 | 119.6 |
| O5-C6-C4 | 59.4 |
| P7-C6-C4 | 123.9 |
| C6-P7-C8 | 100.2 |
| C6-P7-C9 | 97.2 |
| C8-P7-C9 | 99.0 |

## CN(c1ncnc2snnc12)[C@H]1CCCc2nc[nH]c21

| bond | length (Å) |
| --- | --- |
| C1-N2 | 1.461 |
| N2-C3 | 1.345 |
| C3:N4 | 1.343 |
| N4:C5 | 1.336 |
| C5:N6 | 1.326 |
| N6:C7 | 1.340 |
| C7:S8 | 1.708 |
| S8:N9 | 1.704 |
| N9:N10 | 1.277 |
| N10:C11 | 1.375 |
| N2-C12 | 1.468 |
| C12-C13 | 1.535 |
| C13-C14 | 1.529 |
| C14-C15 | 1.532 |
| C15-C16 | 1.491 |
| C16:N17 | 1.378 |
| N17:C18 | 1.312 |
| C18:N19 | 1.362 |
| N19:C20 | 1.375 |
| C11:C3 | 1.432 |
| C20-C12 | 1.488 |
| C11:C7 | 1.398 |
| C20:C16 | 1.365 |
| C1-H21 | 1.086 |
| C1-H22 | 1.088 |
| C1-H23 | 1.087 |
| C5-H24 | 1.082 |
| C12-H25 | 1.086 |
| C13-H26 | 1.091 |
| C13-H27 | 1.094 |
| C14-H28 | 1.093 |
| C14-H29 | 1.090 |
| C15-H30 | 1.090 |
| C15-H31 | 1.093 |
| C18-H32 | 1.076 |
| N19-H33 | 1.004 |

| angle | value (degrees) |
| --- | --- |
| C1-N2-C3 | 117.7 |
| C1-N2-C12 | 117.9 |
| C3-N2-C12 | 123.7 |
| N2-C3-N4 | 116.4 |
| N2-C3-C11 | 126.2 |
| N4-C3-C11 | 117.4 |
| C3-N4-C5 | 119.4 |
| N4-C5-N6 | 128.9 |
| C5-N6-C7 | 111.9 |
| N6-C7-S8 | 126.5 |
| N6-C7-C11 | 126.0 |
| S8-C7-C11 | 107.4 |
| C7-S8-N9 | 92.2 |
| S8-N9-N10 | 112.7 |

## O=C[C@]1(Cc2ccccc2)CNCO1

| bond | length (Å) |
| --- | --- |
| O1=C2 | 1.205 |
| C2-C3 | 1.515 |
| C3-C4 | 1.530 |
| C4-C5 | 1.502 |
| C5:C6 | 1.397 |
| C6:C7 | 1.390 |
| C7:C8 | 1.392 |
| C8:C9 | 1.390 |
| C9:C10 | 1.392 |
| C3-C11 | 1.552 |
| C11-N12 | 1.458 |
| N12-C13 | 1.436 |
| C13-O14 | 1.442 |
| O14-C3 | 1.424 |
| C10:C5 | 1.395 |
| C2-H15 | 1.106 |
| C4-H16 | 1.090 |
| C4-H17 | 1.091 |
| C6-H18 | 1.082 |
| C7-H19 | 1.081 |
| C8-H20 | 1.080 |
| C9-H21 | 1.081 |
| C10-H22 | 1.083 |
| C11-H23 | 1.086 |
| C11-H24 | 1.092 |
| N12-H25 | 1.014 |
| C13-H26 | 1.092 |
| C13-H27 | 1.087 |

| angle | value (degrees) |
| --- | --- |
| O1-C2-C3 | 124.8 |
| C2-C3-C4 | 111.1 |
| C2-C3-C11 | 109.4 |
| C2-C3-O14 | 107.4 |
| C4-C3-C11 | 114.4 |
| C4-C3-O14 | 110.3 |
| C11-C3-O14 | 103.8 |
| C3-C4-C5 | 112.8 |
| C4-C5-C6 | 120.5 |
| C4-C5-C10 | 120.9 |
| C6-C5-C10 | 118.5 |
| C5-C6-C7 | 120.7 |
| C6-C7-C8 | 120.2 |
| C7-C8-C9 | 119.6 |

## O=S(=O)(NCS)c1cccc(S)c1

| bond | length (Å) |
| --- | --- |
| O1=S2 | 1.425 |
| S2=O3 | 1.425 |
| S2-N4 | 1.639 |
| N4-C5 | 1.456 |
| C5-S6 | 1.801 |
| S2-C7 | 1.766 |
| C7:C8 | 1.390 |
| C8:C9 | 1.391 |
| C9:C10 | 1.388 |
| C10:C11 | 1.398 |
| C11-S12 | 1.761 |
| C11:C13 | 1.392 |
| C13:C7 | 1.392 |
| N4-H14 | 1.012 |
| C5-H15 | 1.085 |
| C5-H16 | 1.093 |
| S6-H17 | 1.338 |
| C8-H18 | 1.080 |
| C9-H19 | 1.080 |
| C10-H20 | 1.082 |
| S12-H21 | 1.336 |
| C13-H22 | 1.081 |

| angle | value (degrees) |
| --- | --- |
| O1-S2-O3 | 122.7 |
| O1-S2-N4 | 105.7 |
| O1-S2-C7 | 107.9 |
| O3-S2-N4 | 106.4 |
| O3-S2-C7 | 107.3 |
| N4-S2-C7 | 105.7 |
| S2-N4-C5 | 118.7 |
| N4-C5-S6 | 110.8 |
| S2-C7-C8 | 119.5 |
| S2-C7-C13 | 118.7 |
| C8-C7-C13 | 121.8 |
| C7-C8-C9 | 118.5 |
| C8-C9-C10 | 120.5 |
| C9-C10-C11 | 120.4 |

## O=C(O)CCSC(=O)COc1ccccc1

| bond | length (Å) |
| --- | --- |
| O1=C2 | 1.203 |
| C2-O3 | 1.348 |
| C2-C4 | 1.503 |
| C4-C5 | 1.517 |
| C5-S6 | 1.804 |
| S6-C7 | 1.765 |
| C7=O8 | 1.208 |
| C7-C9 | 1.522 |
| C9-O10 | 1.405 |
| O10-C11 | 1.372 |
| C11:C12 | 1.390 |
| C12:C13 | 1.395 |
| C13:C14 | 1.386 |
| C14:C15 | 1.394 |
| C15:C16 | 1.385 |
| C16:C11 | 1.393 |
| O3-H17 | 0.966 |
| C4-H18 | 1.090 |
| C4-H19 | 1.091 |
| C5-H20 | 1.088 |
| C5-H21 | 1.087 |
| C9-H22 | 1.091 |
| C9-H23 | 1.089 |
| C12-H24 | 1.080 |
| C13-H25 | 1.081 |
| C14-H26 | 1.080 |
| C15-H27 | 1.081 |
| C16-H28 | 1.080 |

| angle | value (degrees) |
| --- | --- |
| O1-C2-O3 | 122.8 |
| O1-C2-C4 | 125.7 |
| O3-C2-C4 | 111.5 |
| C2-C4-C5 | 111.4 |
| C4-C5-S6 | 112.1 |
| C5-S6-C7 | 98.1 |
| S6-C7-O8 | 124.4 |
| S6-C7-C9 | 113.9 |
| O8-C7-C9 | 121.6 |
| C7-C9-O10 | 113.6 |
| C9-O10-C11 | 117.1 |
| O10-C11-C12 | 124.3 |
| O10-C11-C16 | 115.2 |
| C12-C11-C16 | 120.5 |

## Nc1ccc([C@H]2N[C@@H]2CC(=O)O)cc1

| bond | length (Å) |
| --- | --- |
| N1-C2 | 1.393 |
| C2:C3 | 1.396 |
| C3:C4 | 1.388 |
| C4:C5 | 1.393 |
| C5-C6 | 1.488 |
| C6-N7 | 1.484 |
| N7-C8 | 1.476 |
| C8-C9 | 1.508 |
| C9-C10 | 1.523 |
| C10=O11 | 1.202 |
| C10-O12 | 1.337 |
| C5:C13 | 1.395 |
| C13:C14 | 1.386 |
| C14:C2 | 1.398 |
| C8-C6 | 1.477 |
| N1-H15 | 1.006 |
| N1-H16 | 1.006 |
| C3-H17 | 1.082 |
| C4-H18 | 1.082 |
| C6-H19 | 1.085 |
| N7-H20 | 1.013 |
| C8-H21 | 1.083 |
| C9-H22 | 1.088 |
| C9-H23 | 1.093 |
| O12-H24 | 0.986 |
| C13-H25 | 1.083 |
| C14-H26 | 1.082 |

| angle | value (degrees) |
| --- | --- |
| N1-C2-C3 | 120.7 |
| N1-C2-C14 | 120.6 |
| C3-C2-C14 | 118.7 |
| C2-C3-C4 | 120.5 |
| C3-C4-C5 | 121.1 |
| C4-C5-C6 | 121.5 |
| C4-C5-C13 | 118.2 |
| C6-C5-C13 | 120.2 |
| C5-C6-N7 | 118.5 |
| C5-C6-C8 | 120.5 |
| N7-C6-C8 | 59.8 |
| C6-N7-C8 | 59.9 |
| N7-C8-C9 | 116.8 |
| N7-C8-C6 | 60.3 |